# Bond strengths, computed (isolated molecules, 298.15 K, ±2 kJ/mol)

## C#CCCC(F)CCl

bond: radicals formed | bond dissociation enthalpy (kJ/mol)
- C-C: [C]#C + [CH2]CC(F)CCl | 524.5
- C-C: C#C[CH2] + [CH2]C(F)CCl | 336.6
- C-C: C#CC[CH2] + F[CH]CCl | 383.8
- C-F: C#CCC[CH]CCl + fluorine atom ([F]) | 471.9
- C-C: C#CCC[CH]F + [CH2]Cl | 375.7
- C-Cl: C#CCCC([CH2])F + chlorine atom ([Cl]) | 353.4
- C-H: [C]#CCCC(F)CCl + hydrogen atom ([H]) | 557.8
- C-H: C#C[CH]CC(F)CCl + hydrogen atom ([H]) | 374.2
- C-H: C#CC[CH]C(F)CCl + hydrogen atom ([H]) | 425.2
- C-H: C#CCC[C](F)CCl + hydrogen atom ([H]) | 404.7
- C-H: C#CCCC(F)[CH]Cl + hydrogen atom ([H]) | 411.9

## C#CCCC(F)c1ccc(C#N)cc1

- C-C: [C]#C + [CH2]CC(F)c1ccc(C#N)cc1 | 526.5
- C-C: C#C[CH2] + [CH2]C(F)c1ccc(C#N)cc1 | 339.3
- C-C: C#CC[CH2] + N#Cc1ccc([CH]F)cc1 | 336.5
- C-F: C#CCC[CH]c1ccc(C#N)cc1 + fluorine atom ([F]) | 425.4
- C-C: C#CCC[CH]F + N#Cc1cc[c]cc1 | 437.7
- C-C: C#CCCC(F)c1cc[c]cc1 + [C]#N | 559.9
- C-H: [C]#CCCC(F)c1ccc(C#N)cc1 + hydrogen atom ([H]) | 557.6
- C-H: C#C[CH]CC(F)c1ccc(C#N)cc1 + hydrogen atom ([H]) | 375.8
- C-H: C#CC[CH]C(F)c1ccc(C#N)cc1 + hydrogen atom ([H]) | 425.0
- C-H: C#CCC[C](F)c1ccc(C#N)cc1 + hydrogen atom ([H]) | 361.9
- C-H: C#CCCC(F)c1[c]cc(C#N)cc1 + hydrogen atom ([H]) | 474.4
- C-H: C#CCCC(F)c1c[c]c(C#N)cc1 + hydrogen atom ([H]) | 479.0